Calculated geometry and vibrations (isolated molecules, Å, at the energy minimum)

O=C(N[C@@H]1C[C@@H]2CO[C@@H]3CCNC[C@]23C1)c1nc(Cl)c(Cl)[nH]1, C14H18Cl2N4O2:

Vibrational wavenumbers, cm⁻¹: 14, 20, 30, 59, 78, 115, 126, 151, 172, 183, 203, 212, 218, 227, 265, 279, 308, 348, 356, 396, 411, 459, 469, 494, 498, 506, 542, 561, 576, 601, 607, 616, 643, 661, 685, 706, 731, 789, 792, 827, 874, 878, 893, 913, 935, 954, 958, 985, 1009, 1014, 1041, 1052, 1059, 1077, 1085, 1108, 1111, 1127, 1148, 1158, 1169, 1179, 1190, 1205, 1218, 1229, 1237, 1256, 1264, 1286, 1292, 1304, 1308, 1317, 1336, 1352, 1369, 1371, 1381, 1385, 1399, 1407, 1411, 1431, 1483, 1484, 1495, 1496, 1502, 1510, 1516, 1534, 1539, 1552, 1603, 1728, 2991, 2999, 3004, 3012, 3030, 3056, 3057, 3067, 3083, 3084, 3095, 3099, 3108, 3116, 3129, 3556, 3587, 3635
Zero-point energy: 8.850 eV
Entropy at 298.15 K (vibrations below 60 cm^-1 counted as 60): 595.3 J/(mol K)
Rotational constants (GHz): 0.537, 0.100, 0.088

40
C14H18Cl2N4O2
H 0.4694 -2.4086 -0.9137
C -0.1919 0.5469 3.8860
C -1.5794 -1.4244 1.0725
C 0.9666 1.1831 3.1257
O -2.1498 -0.7170 3.1969
Cl 2.8029 3.7135 -4.4064
H 0.4048 2.6349 1.7999
C -2.7533 -0.9929 1.9165
H -3.2389 -0.0906 1.5358
H 1.1145 0.3913 -1.2060
C 0.1610 -1.4257 -0.5611
H 1.6002 -0.4840 0.8174
C -1.3985 -1.3882 -0.4346
N 0.6745 -0.4613 -1.5180
C -0.5971 0.9503 1.2490
H 0.1226 0.2494 4.8857
H -1.5330 1.3258 1.6778
N 1.6887 1.5428 -3.2635
N 0.5835 1.6418 1.7808
O 0.0804 -1.6555 -3.3670
H -0.2839 -1.5875 3.4742
C -0.4595 -0.5335 1.5936
C -0.7079 -0.6521 3.0924
Cl 1.9548 1.7212 -7.1612
C 2.0566 2.1854 -4.4049
C 0.7315 -1.1390 0.8592
H -1.8577 -2.2215 -0.9604
C 1.7375 1.4330 -5.5082
H 1.7716 0.4478 3.0320
H -1.7820 -0.4655 -0.8699
H 1.0304 -2.0759 1.3305
H 0.7902 -0.4895 -5.5303
N 1.1559 0.2977 -5.0196
H -1.3195 -2.4368 1.4060
H -1.0084 1.2609 3.9988
H -3.5069 -1.7655 2.0567
C 0.5816 -0.6699 -2.8389
H -0.6417 1.1211 0.1734
H 1.3796 2.0273 3.6752
C 1.1509 0.4108 -3.6723

C[C@@H](O)CC1CC1, C6H12O:

Vibrational wavenumbers, cm⁻¹: 87, 120, 167, 233, 304, 333, 368, 402, 484, 495, 786, 811, 836, 863, 891, 949, 959, 1000, 1046, 1069, 1080, 1086, 1144, 1170, 1204, 1208, 1226, 1275, 1293, 1314, 1388, 1402, 1425, 1454, 1473, 1479, 1494, 1508, 1519, 2976, 3019, 3043, 3068, 3123, 3132, 3139, 3144, 3148, 3227, 3241, 3826
Zero-point energy: 4.676 eV
Entropy at 298.15 K (vibrations below 60 cm^-1 counted as 60): 362.3 J/(mol K)
Rotational constants (GHz): 5.876, 1.506, 1.304

19
C6H12O
H 0.6531 0.9829 -1.6025
C 0.8456 1.9359 0.3794
H 2.7929 1.8357 -0.6868
H -1.3884 -0.6213 -1.3488
H 2.6513 0.6934 0.7242
H -1.4830 1.0764 0.2915
H 0.4963 1.7644 1.3874
H 0.6260 2.9140 -0.0217
H -1.1784 -2.8948 -0.4150
C 2.1440 1.2908 -0.0191
C 0.8538 0.7556 -0.5624
C -1.6425 -2.1037 0.1725
H 0.5795 -0.7109 0.9660
H -1.3949 -2.2536 1.2231
C -1.1560 -0.7478 -0.2832
H 0.8562 -1.3811 -0.6405
H -2.7227 -2.1730 0.0611
O -1.8786 0.2200 0.4700
C 0.3455 -0.5828 -0.0951

OB(O)/C=C/C[SiH3], C3H9BO2Si:

Vibrational wavenumbers, cm⁻¹: 39, 77, 115, 123, 169, 271, 346, 405, 507, 508, 526, 557, 621, 639, 734, 804, 862, 888, 943, 965, 967, 1007, 1019, 1034, 1050, 1142, 1185, 1273, 1342, 1396, 1423, 1454, 1677, 2248, 2255, 2259, 3038, 3094, 3108, 3146, 3866, 3899
Zero-point energy: 3.284 eV
Entropy at 298.15 K (vibrations below 60 cm^-1 counted as 60): 397.2 J/(mol K)
Rotational constants (GHz): 5.343, 0.767, 0.741

16
C3H9BO2Si
Si -0.6645 -0.2235 2.6233
C 0.3562 0.5139 -0.8597
O -0.4415 -1.0592 -2.6586
H 1.5113 -1.0234 1.8362
B -0.1120 0.2164 -2.3094
H -0.2447 -0.0907 4.0332
H -0.7103 -1.1144 -3.5775
C 0.8411 -0.2307 1.4971
C 0.4410 -0.4438 0.0761
H 0.6369 1.5242 -0.5689
H -1.5387 0.9111 2.2694
H 0.1593 -1.4553 -0.2010
H -1.4197 -1.4815 2.4643
O -0.2099 1.1829 -3.2761
H 0.0332 2.0529 -2.9622
H 1.3623 0.7212 1.6137

OB(O)/C=C\C[SiH3], C3H9BO2Si:

Vibrational wavenumbers, cm⁻¹: 37, 52, 136, 160, 212, 315, 339, 421, 511, 527, 578, 596, 620, 635, 733, 790, 814, 881, 941, 964, 968, 996, 1015, 1027, 1044, 1159, 1184, 1271, 1320, 1412, 1458, 1469, 1661, 2242, 2247, 2265, 3056, 3111, 3128, 3141, 3850, 3900
Zero-point energy: 3.297 eV
Entropy at 298.15 K (vibrations below 60 cm^-1 counted as 60): 390.7 J/(mol K)
Rotational constants (GHz): 3.995, 1.103, 0.978

16
C3H9BO2Si
H -1.2024 0.3692 1.9514
H -0.8756 -0.6775 -2.2321
C -0.2852 -0.5098 -1.3351
H 1.1721 2.2410 -0.0802
H -0.4932 1.5416 -1.6694
H 0.1914 2.1683 2.7469
H -0.6453 -3.0544 -1.7610
C 0.6725 1.3021 0.1640
H -1.5461 2.6050 1.1505
Si -0.5256 1.6238 1.5757
H 1.4152 0.5911 0.5193
H 1.1557 -2.5245 0.9342
B 0.1966 -1.7647 -0.5545
C -0.0634 0.7804 -1.0245
O -0.1142 -3.0348 -0.9658
O 0.9475 -1.6567 0.5807

CCC[C@@H](C)[C@@](CO)(n1c([N+](=O)[O-])nnc1C(F)(F)F)C(F)(F)F, C11H14F6N4O3:

Vibrational wavenumbers, cm⁻¹: 29, 47, 51, 58, 77, 91, 101, 121, 126, 134, 157, 171, 176, 187, 202, 211, 220, 237, 265, 268, 286, 298, 304, 311, 339, 350, 367, 385, 408, 424, 438, 459, 490, 517, 554, 563, 578, 583, 631, 680, 711, 736, 743, 758, 770, 774, 845, 856, 883, 893, 954, 956, 981, 1008, 1031, 1060, 1080, 1107, 1113, 1125, 1153, 1167, 1175, 1191, 1204, 1216, 1236, 1245, 1254, 1268, 1283, 1304, 1317, 1325, 1343, 1349, 1371, 1389, 1400, 1412, 1420, 1432, 1460, 1478, 1490, 1503, 1509, 1512, 1519, 1521, 1522, 1534, 1546, 1617, 3036, 3040, 3051, 3058, 3075, 3089, 3099, 3113, 3120, 3130, 3139, 3158, 3165, 3842
Zero-point energy: 7.505 eV
Entropy at 298.15 K (vibrations below 60 cm^-1 counted as 60): 661.4 J/(mol K)
Rotational constants (GHz): 0.287, 0.228, 0.214

38
C11H14F6N4O3
H 1.9723 2.3731 -0.0322
H -1.4072 -0.1552 0.6942
F -0.8403 -2.7164 0.4851
H 0.7857 0.0968 -3.0305
N 0.9548 -1.5561 2.8680
F 2.6882 0.9884 -1.9196
H -3.6981 -1.0015 0.8491
F 1.1722 -2.9531 -0.2525
H -2.3744 -1.6707 -1.1563
H 0.6431 2.2660 -1.1803
C 0.4482 -2.7356 0.8445
N 1.1617 -0.1916 1.1135
C 0.8524 -1.4691 1.5709
N 1.3382 -0.3369 3.3407
H -4.7273 -1.0278 -0.5816
O 0.0846 2.3052 0.8161
H 0.0157 -1.2659 -1.0765
H 0.1972 3.2397 1.0037
C -0.1190 -0.1899 -1.0465
F 0.6182 -3.7671 1.6487
F 2.4266 -1.1136 -1.5704
C 0.9914 1.9387 -0.2028
H -0.9131 -0.3202 -3.0257
C 1.0874 0.3975 -0.2617
H -0.4284 1.3105 -2.6093
C -1.4571 0.1129 -0.3632
C -3.8758 -0.5323 -0.1185
H -1.6474 1.1860 -0.3896
C -0.1529 0.2612 -2.5101
C 2.4328 0.0744 -0.9743
N 2.0106 1.7598 2.5273
C -2.6353 -0.6228 -0.9959
C 1.4585 0.4296 2.3043
O 2.9858 2.0748 1.8579
O 1.5035 2.4150 3.4128
H -4.1493 0.5076 0.0620
F 3.4522 0.0890 -0.1240
H -2.8557 -0.2004 -1.9772

CS(=O)(=O)c1oc(C#N)cc1Cc1ccccc1, C13H11NO3S:

Vibrational wavenumbers, cm⁻¹: 28, 48, 54, 70, 104, 112, 142, 150, 207, 224, 241, 254, 303, 324, 340, 351, 409, 423, 468, 474, 505, 544, 559, 574, 608, 628, 669, 688, 710, 734, 774, 801, 824, 861, 861, 916, 944, 976, 980, 990, 991, 1008, 1020, 1050, 1092, 1105, 1154, 1174, 1183, 1202, 1214, 1226, 1231, 1281, 1319, 1344, 1354, 1372, 1397, 1422, 1457, 1458, 1481, 1490, 1533, 1534, 1624, 1633, 1652, 2288, 3052, 3058, 3121, 3159, 3167, 3170, 3184, 3193, 3201, 3210, 3261
Zero-point energy: 5.885 eV
Entropy at 298.15 K (vibrations below 60 cm^-1 counted as 60): 536.3 J/(mol K)
Rotational constants (GHz): 0.594, 0.296, 0.233

29
C13H11NO3S
C 0.7146 0.7377 -2.2202
C -2.4139 -1.0898 1.0095
C 1.8168 -1.7355 -1.5954
H -1.6894 1.1606 -1.3679
H -3.0125 -1.8501 0.5385
C 2.0245 0.4447 -2.5892
H 1.7096 0.7088 2.2781
C -2.7536 -1.6386 3.4609
C -2.2415 -0.9200 2.3502
C 2.5800 -0.7897 -2.2746
H -0.0767 -2.1783 -0.6946
C -1.0908 0.6428 1.3954
S -0.0133 2.0292 1.3891
H 2.2403 -2.6992 -1.3501
O -0.1827 2.7238 2.6232
C 0.5086 -1.4416 -1.2311
N -3.1839 -2.2513 4.3444
C -1.4654 0.1293 -1.1039
C -0.0539 -0.2011 -1.5373
C -1.6547 -0.0655 0.3705
O -0.2295 2.6789 0.1324
H 2.2943 2.1222 1.3537
H 2.6112 1.1855 -3.1140
C 1.5879 1.2943 1.3707
H 3.5988 -1.0149 -2.5554
H 0.2946 1.7099 -2.4367
H -2.1757 -0.5102 -1.6294
O -1.4312 0.1343 2.6077
H 1.6872 0.6839 0.4757